Conformers (calculated, gas phase, atoms numbered as in the SMILES, hydrogens last, machine-learned potential, ±0.4 kJ/mol):

CC[C@H]1CCCC[C@H]1S

conformer	shape	relative energy (kJ/mol)
1	C1-C2-C3-C4 177°; C7-C8-S9-H25 65°; C2 on C3 equatorial; S9 on C8 axial	0.0
2	C1-C2-C3-C4 68°; C7-C8-S9-H25 -57°; C2 on C3 equatorial; S9 on C8 axial	3.0
3	C1-C2-C3-C4 57°; C7-C8-S9-H25 54°; C2 on C3 axial; S9 on C8 equatorial	4.6
4	C1-C2-C3-C4 130°; C7-C8-S9-H25 57°; C2 on C3 axial; S9 on C8 equatorial	10.9
5	C1-C2-C3-C4 -41°; C7-C8-S9-H25 -52°; C2 on C3 equatorial; S9 on C8 axial	13.0

CC[C@H]1CCCC[C@@H]1S

conformer	shape	relative energy (kJ/mol)
1	C1-C2-C3-C4 63°; C7-C8-S9-H25 -57°; C2 on C3 equatorial; S9 on C8 equatorial	0.0
2	C1-C2-C3-C4 -68°; C7-C8-S9-H25 -64°; C2 on C3 equatorial; S9 on C8 equatorial	0.6
3	C1-C2-C3-C4 131°; C7-C8-S9-H25 -62°; C2 on C3 equatorial; S9 on C8 equatorial	6.7
4	C1-C2-C3-C4 62°; C7-C8-S9-H25 63°; C2 on C3 axial; S9 on C8 axial	7.9
5	C1-C2-C3-C4 62°; C7-C8-S9-H25 -63°; C2 on C3 axial; S9 on C8 axial	8.0

CC[C@H]1CCCC[C@H]1S(C)(=O)=O

conformer	shape	relative energy (kJ/mol)
1	C1-C2-C3-C4 58°; C7-C8-S9-C10 -75°; C2 on C3 axial; S9 on C8 equatorial	0.0
2	C1-C2-C3-C4 57°; C7-C8-S9-C10 175°; C2 on C3 axial; S9 on C8 equatorial	2.6
3	C1-C2-C3-C4 55°; C7-C8-S9-C10 43°; C2 on C3 axial; S9 on C8 equatorial	3.9
4	C1-C2-C3-C4 133°; C7-C8-S9-C10 -68°; C2 on C3 axial; S9 on C8 equatorial	5.7
5	C1-C2-C3-C4 133°; C7-C8-S9-C10 52°; C2 on C3 axial; S9 on C8 equatorial	9.5

CC[C@H]1CCCC[C@@H]1S(C)(=O)=O

conformer	shape	relative energy (kJ/mol)
1	C1-C2-C3-C4 -67°; C7-C8-S9-C10 47°; C2 on C3 equatorial; S9 on C8 equatorial	0.0
2	C1-C2-C3-C4 -66°; C7-C8-S9-C10 -77°; C2 on C3 equatorial; S9 on C8 equatorial	0.7
3	C1-C2-C3-C4 58°; C7-C8-S9-C10 43°; C2 on C3 equatorial; S9 on C8 equatorial	2.3
4	C1-C2-C3-C4 58°; C7-C8-S9-C10 -80°; C2 on C3 equatorial; S9 on C8 equatorial	2.8
5	C1-C2-C3-C4 -62°; C7-C8-S9-C10 151°; C2 on C3 equatorial; S9 on C8 equatorial	3.8

CN(C)[C@H]1CCCC[C@H]1C#N

conformer	shape	relative energy (kJ/mol)
1	C1-N2-C4-C5 53°; N2 on C4 equatorial; C10 on C9 axial	0.0
2	C1-N2-C4-C5 83°; N2 on C4 axial; C10 on C9 equatorial	21.1
3	C1-N2-C4-C5 177°	23.4
4	C1-N2-C4-C5 63°	26.4
5	C1-N2-C4-C5 -62°	30.3

CN(C)[C@H]1CCCC[C@H]1C(N)=O

conformer	shape	relative energy (kJ/mol)
1	C1-N2-C4-C5 176°; C8-C9-C10-N11 155°; C9-C10-N11-H29 178°; N2 on C4 equatorial; C10 on C9 axial; hydrogen bond N11-H···N2 1.95 Å	0.0
2	C1-N2-C4-C5 -62°; C8-C9-C10-N11 -108°; C9-C10-N11-H29 3°; N2 on C4 equatorial; C10 on C9 axial	19.5